**Isomers (calculated, isolated molecules, 298.15 K)**

C10H12BClN4O2 (±1.2 kJ/mol):

{"isomer": "OB(O)[C@]1(C#Cc2ccnnn2)CC[C@@H](Cl)NC1", "delta_h_relative_to_the_lowest_isomer_listed_kj_per_mol": 0}
{"isomer": "OB(O)[C@]1(C#Cc2ccnnn2)CC[C@H](Cl)NC1", "delta_h_relative_to_the_lowest_isomer_listed_kj_per_mol": 26}

C6H10O4S (±0.9 kJ/mol):

{"isomer": "CS(=O)(=O)/C=C/OC[C@H]1CO1", "delta_h_relative_to_the_lowest_isomer_listed_kj_per_mol": 0}
{"isomer": "CS(=O)(=O)/C=C\\OC[C@H]1CO1", "delta_h_relative_to_the_lowest_isomer_listed_kj_per_mol": 13}

C6H9NO3 (±0.8 kJ/mol):

{"isomer": "C[C@H]1C[C@@H](C(N)=O)C(=O)O1", "delta_h_relative_to_the_lowest_isomer_listed_kj_per_mol": 0}
{"isomer": "C[C@H]1C[C@H](C(N)=O)C(=O)O1", "delta_h_relative_to_the_lowest_isomer_listed_kj_per_mol": 1}

C8H14F2N2O2 (±1 kJ/mol):

{"isomer": "O=[N+]([O-])[C@H]1CCCC[C@@H]1NCC(F)F", "delta_h_relative_to_the_lowest_isomer_listed_kj_per_mol": 0}
{"isomer": "O=[N+]([O-])[C@H]1CCCC[C@H]1NCC(F)F", "delta_h_relative_to_the_lowest_isomer_listed_kj_per_mol": 6}

C7H9N3 (±0.8 kJ/mol):

{"isomer": "CN(/C=C\\C#N)CCC#N", "delta_h_relative_to_the_lowest_isomer_listed_kj_per_mol": 0}
{"isomer": "CN(/C=C/C#N)CCC#N", "delta_h_relative_to_the_lowest_isomer_listed_kj_per_mol": 2}

C8H8O2S2 (±2 kJ/mol):

{"isomer": "O=C1OC[C@H](c2cccs2)[C@H]1S", "delta_h_relative_to_the_lowest_isomer_listed_kj_per_mol": 0}
{"isomer": "O=C(/C=C/c1cccs1)OCS", "delta_h_relative_to_the_lowest_isomer_listed_kj_per_mol": 35}
{"isomer": "O=CCC(=O)SCc1cccs1", "delta_h_relative_to_the_lowest_isomer_listed_kj_per_mol": 42}
{"isomer": "O=CCC(=S)OCc1cccs1", "delta_h_relative_to_the_lowest_isomer_listed_kj_per_mol": 101}